Distorted molecules, calculated positions (bohr), relaxed positions (bohr), forces (hartree/bohr, ±0.00018) and work on the way back, half of force times distance (hartree). Atoms in the order of the SMILES, hydrogens last

# CC/C=C\N(C)CCl

Positions:
C1 -2.869 -4.979 0.952
C2 -1.155 -2.707 1.402
C3 0.558 -2.230 -0.798
C4 1.217 0.033 -1.697
N5 0.463 2.365 -0.617
C6 0.565 4.479 -2.368
C7 1.407 2.899 1.804
Cl8 4.846 3.580 1.876
H9 -1.754 -6.685 0.646
H10 -4.047 -4.688 -0.711
H11 -4.101 -5.307 2.566
H12 -2.288 -1.019 1.754
H13 -0.033 -3.039 3.108
H14 1.330 -3.867 -1.756
H15 2.414 0.178 -3.356
H16 -0.325 6.308 -1.378
H17 2.503 4.914 -2.943
H18 -0.551 4.027 -4.032
H19 1.195 1.309 3.069
H20 0.550 4.596 2.568

Relaxed positions:
C1 -2.869 -4.979 0.952
C2 -1.155 -2.707 1.402
C3 0.558 -2.230 -0.798
C4 1.217 0.033 -1.697
N5 0.463 2.365 -0.617
C6 0.565 4.479 -2.368
C7 1.407 2.899 1.804
Cl8 4.846 3.580 1.876
H9 -1.754 -6.685 0.646
H10 -4.047 -4.688 -0.711
H11 -4.101 -5.307 2.566
H12 -2.288 -1.019 1.754
H13 -0.033 -3.039 3.108
H14 1.330 -3.867 -1.756
H15 2.414 0.178 -3.356
H16 -0.246 6.141 -1.469
H17 2.503 4.914 -2.943
H18 -0.551 4.027 -4.032
H19 1.195 1.309 3.069
H20 0.550 4.596 2.568

Forces:
C1 0.0005 -0.0003 0.0000
C2 -0.0003 0.0001 -0.0003
C3 -0.0002 -0.0002 0.0006
C4 0.0003 0.0002 -0.0011
N5 -0.0005 0.0023 0.0010
C6 -0.0187 0.0364 0.0205
C7 0.0002 0.0005 0.0003
Cl8 -0.0003 0.0001 -0.0001
H9 -0.0003 0.0002 0.0000
H10 -0.0001 0.0001 0.0000
H11 -0.0001 -0.0001 -0.0001
H12 0.0002 -0.0001 0.0000
H13 0.0000 0.0000 0.0002
H14 0.0000 0.0001 -0.0001
H15 -0.0001 -0.0001 0.0000
H16 0.0205 -0.0417 -0.0228
H17 -0.0005 0.0017 0.0012
H18 -0.0008 0.0013 0.0007
H19 0.0002 -0.0004 0.0001
H20 0.0000 -0.0001 -0.0001

Work:
C1 0.0000
C2 0.0000
C3 0.0000
C4 0.0000
N5 0.0000
C6 0.0000
C7 0.0000
Cl8 0.0000
H9 0.0000
H10 0.0000
H11 0.0000
H12 0.0000
H13 0.0000
H14 0.0000
H15 0.0000
H16 0.0053
H17 0.0000
H18 0.0000
H19 0.0000
H20 0.0000

Sum of the work: 0.0053 hartree. Energy above the relaxed shape: 0.0059 hartree

# CC(=O)N/N=C/C=C/Br

Positions:
C1 -0.862 4.144 3.359
C2 1.474 2.503 3.591
O3 2.841 2.949 5.154
N4 1.679 0.711 2.152
N5 0.134 0.163 0.064
C6 0.539 -1.637 -1.292
C7 -1.162 -2.214 -3.253
C8 -0.847 -4.204 -5.034
Br9 -2.983 -5.257 -7.510
H10 -0.839 4.964 1.322
H11 -2.639 3.077 3.373
H12 -0.798 5.676 4.694
H13 3.197 -0.534 2.308
H14 2.201 -3.083 -0.903
H15 -2.728 -1.244 -3.756
H16 0.904 -5.600 -4.791

Relaxed positions:
C1 -0.871 4.210 3.273
C2 1.392 2.553 3.687
O3 2.933 2.855 5.357
N4 1.687 0.569 2.031
N5 0.039 0.119 0.128
C6 0.512 -1.795 -1.287
C7 -1.176 -2.392 -3.353
C8 -0.756 -4.372 -4.860
Br9 -2.903 -5.223 -7.539
H10 -0.816 5.044 1.394
H11 -2.602 3.108 3.397
H12 -0.851 5.676 4.706
H13 3.212 -0.556 2.305
H14 2.159 -2.998 -0.970
H15 -2.792 -1.172 -3.621
H16 0.836 -5.632 -4.649

Forces:
C1 -0.0129 0.0090 -0.0642
C2 -0.1632 0.1140 -0.0119
O3 0.1489 0.0352 0.1518
N4 0.0324 -0.1933 -0.1573
N5 -0.0210 0.1032 0.0812
C6 0.0632 -0.0998 -0.0199
C7 0.0225 -0.0914 -0.0835
C8 0.0677 0.0034 0.0770
Br9 -0.0139 0.0024 -0.0111
H10 -0.0016 -0.0084 0.0336
H11 0.0056 0.0020 0.0063
H12 0.0006 -0.0006 0.0055
H13 -0.0126 0.0187 0.0054
H14 -0.0282 0.0267 -0.0098
H15 -0.0474 0.0448 0.0036
H16 -0.0401 0.0339 -0.0068

Work:
C1 0.0031
C2 0.0090
O3 0.0206
N4 0.0234
N5 0.0013
C6 0.0070
C7 0.0122
C8 0.0095
Br9 -0.0004
H10 0.0009
H11 0.0002
H12 0.0000
H13 -0.0003
H14 0.0021
H15 0.0034
H16 0.0003

Sum of the work: 0.0922 hartree. Energy above the relaxed shape: 0.0887 hartree

# C#CC/C(=N/O)c1ccc(C)cc1

Positions:
C1 2.343 5.590 3.622
C2 0.404 4.433 3.908
C3 -1.753 2.982 3.646
C4 -1.656 0.256 3.497
N5 -2.303 -1.277 5.257
O6 -2.144 -3.822 4.539
C7 -0.749 -0.377 0.932
C8 -1.507 1.106 -1.114
C9 -0.647 0.590 -3.540
C10 1.028 -1.388 -3.988
C11 1.936 -1.976 -6.612
C12 1.821 -2.835 -1.932
C13 0.942 -2.356 0.491
H14 4.053 6.608 3.372
H15 -3.423 3.875 3.101
H16 -2.549 3.067 6.197
H17 -2.785 -4.657 6.017
H18 -2.781 2.677 -0.825
H19 -1.275 1.756 -5.097
H20 1.759 -0.339 -7.843
H21 0.831 -3.507 -7.438
H22 3.906 -2.567 -6.598
H23 3.152 -4.360 -2.230
H24 1.581 -3.503 2.049

Relaxed positions:
C1 2.343 5.590 3.622
C2 0.404 4.433 3.908
C3 -1.938 3.001 4.234
C4 -1.656 0.256 3.497
N5 -2.303 -1.277 5.257
O6 -2.144 -3.822 4.539
C7 -0.749 -0.377 0.932
C8 -1.507 1.106 -1.114
C9 -0.647 0.590 -3.540
C10 1.028 -1.388 -3.988
C11 1.936 -1.976 -6.612
C12 1.821 -2.835 -1.932
C13 0.942 -2.356 0.491
H14 4.053 6.608 3.372
H15 -3.423 3.875 3.101
H16 -2.549 3.067 6.197
H17 -2.785 -4.657 6.017
H18 -2.781 2.677 -0.825
H19 -1.275 1.756 -5.097
H20 1.759 -0.339 -7.843
H21 0.831 -3.507 -7.438
H22 3.906 -2.567 -6.598
H23 3.152 -4.360 -2.230
H24 1.581 -3.503 2.049

Forces:
C1 0.0060 0.0039 0.0021
C2 0.0399 0.0182 -0.0269
C3 -0.0579 -0.0026 0.1595
C4 0.0143 -0.0278 -0.0459
N5 -0.0023 0.0124 0.0065
O6 0.0004 0.0039 -0.0013
C7 0.0032 -0.0201 -0.0052
C8 0.0001 -0.0009 -0.0020
C9 -0.0002 0.0001 0.0008
C10 0.0004 -0.0004 -0.0004
C11 0.0000 -0.0003 0.0001
C12 0.0011 -0.0002 0.0006
C13 0.0004 -0.0006 -0.0030
H14 -0.0001 0.0007 0.0032
H15 -0.0215 0.0134 -0.0270
H16 0.0161 -0.0003 -0.0589
H17 0.0002 0.0010 -0.0001
H18 0.0002 -0.0007 -0.0013
H19 0.0000 0.0001 -0.0003
H20 0.0000 0.0002 -0.0002
H21 0.0000 0.0000 0.0000
H22 0.0000 0.0000 -0.0001
H23 -0.0001 0.0001 -0.0002
H24 -0.0002 0.0000 -0.0001

Work:
C1 0.0000
C2 0.0000
C3 0.0522
C4 0.0000
N5 0.0000
O6 0.0000
C7 0.0000
C8 0.0000
C9 0.0000
C10 0.0000
C11 0.0000
C12 0.0000
C13 0.0000
H14 0.0000
H15 0.0000
H16 0.0000
H17 0.0000
H18 0.0000
H19 0.0000
H20 0.0000
H21 0.0000
H22 0.0000
H23 0.0000
H24 0.0000

Sum of the work: 0.0522 hartree. Energy above the relaxed shape: 0.0681 hartree

# OB(O)C1CCCCC1

Positions:
O1 -0.971 -4.192 3.690
B2 -1.953 -2.226 2.988
O3 -4.199 -1.022 3.612
C4 -0.148 -0.641 1.748
C5 -1.246 1.872 0.375
C6 0.657 3.313 -1.063
C7 1.579 2.060 -3.206
C8 2.719 -0.398 -2.551
C9 0.707 -1.902 -0.928
H10 -2.194 -5.251 5.011
H11 -5.181 -2.048 4.846
H12 1.498 -0.042 2.811
H13 -2.935 1.643 -0.640
H14 -1.728 3.113 2.361
H15 2.289 4.027 0.474
H16 -0.049 5.382 -1.456
H17 0.008 1.657 -4.691
H18 2.878 3.177 -4.432
H19 3.206 -1.756 -4.206
H20 4.408 -0.109 -1.444
H21 -0.855 -2.622 -2.152
H22 2.001 -3.840 -0.384

Relaxed positions:
O1 -1.158 -4.439 3.858
B2 -1.966 -2.113 3.054
O3 -4.291 -1.148 3.645
C4 -0.110 -0.508 1.375
C5 -1.183 2.047 0.547
C6 0.720 3.537 -1.022
C7 1.598 2.021 -3.310
C8 2.688 -0.523 -2.507
C9 0.792 -2.021 -0.938
H10 -2.335 -5.355 4.883
H11 -5.329 -2.223 4.669
H12 1.573 -0.150 2.539
H13 -2.891 1.728 -0.575
H14 -1.770 3.143 2.192
H15 2.359 3.990 0.155
H16 -0.098 5.333 -1.625
H17 -0.013 1.698 -4.565
H18 2.994 3.090 -4.389
H19 3.266 -1.612 -4.159
H20 4.389 -0.202 -1.373
H21 -0.843 -2.482 -2.122
H22 1.610 -3.812 -0.329

Forces:
O1 -0.0101 -0.2076 0.1221
B2 -0.0904 0.1256 -0.0008
O3 -0.0218 -0.0403 0.0268
C4 0.0409 0.0834 -0.1616
C5 0.0056 0.0271 0.1313
C6 0.0137 0.1144 0.0838
C7 0.0137 -0.0150 -0.1174
C8 -0.0198 -0.0513 -0.0025
C9 0.0733 -0.0722 0.0346
H10 0.0523 0.0369 -0.0550
H11 0.0100 0.0184 -0.0215
H12 0.0029 -0.0050 0.0014
H13 -0.0240 -0.0114 -0.0111
H14 0.0023 -0.0228 -0.0594
H15 -0.0300 -0.0290 -0.0399
H16 0.0037 -0.0405 -0.0017
H17 0.0148 0.0064 0.0279
H18 -0.0030 -0.0009 0.0143
H19 -0.0068 0.0303 0.0232
H20 0.0065 -0.0020 0.0053
H21 0.0068 0.0119 0.0140
H22 -0.0405 0.0436 -0.0141

Work:
O1 0.0368
B2 0.0077
O3 0.0040
C4 0.0365
C5 0.0138
C6 0.0150
C7 0.0065
C8 0.0035
C9 0.0072
H10 -0.0021
H11 -0.0004
H12 0.0002
H13 -0.0014
H14 0.0046
H15 0.0059
H16 0.0010
H17 0.0017
H18 0.0002
H19 0.0025
H20 0.0002
H21 0.0011
H22 0.0081

Sum of the work: 0.1526 hartree. Energy above the relaxed shape: 0.1556 hartree